# Calculated tautomers (isolated molecules, 298.15 K, from a machine-learned potential, ±2 kJ/mol)

tautomer A	tautomer B	ΔH (A to B) (kJ/mol)	ΔG (A to B) (kJ/mol)
COCCc1cccc(C(C)=O)c1	C=C(O)c1cccc(CCOC)c1	52	53
C=CCC=CC(C=O)C(C)=O	C=CCC=CC(C=O)C(=C)O	50	56
C=CCC=CC(C=O)C(C)=O	C=CCCC=C(C=O)C(C)=O	-18	-15
C=CCC=CC(C=O)C(C)=O	C=CCC=CC(=CO)C(=C)O	45	51
C=CCC=CC(C=O)C(C)=O	C=CCC=CC(=CO)C(C)=O	-27	-21
Cc1nccc(C(N)=O)n1	C=C1N=C(C(N)=O)C=CN1	98	99
Cc1nccc(C(N)=O)n1	C=C1N=CC=C(C(=N)O)N1	166	168
Cc1nccc(C(N)=O)n1	Cc1nccc(C(=N)O)n1	48	51
Cc1nccc(C(N)=O)n1	C=C1N=C(C(=N)O)C=CN1	142	146
COC(=O)c1ccc2ccc(C(N)=O)nc2c1	COC(=O)c1ccc2ccc(C(=N)O)nc2c1	47	49
Cc1cc(NC(N)[N+](=O)[O-])c2nnc3nccnc3c2c1	Cc1cc2c3nccnc3[nH]nc-2c(=NC(N)[N+](=O)[O-])c1	64	67
Cc1cc(NC(N)[N+](=O)[O-])c2nnc3nccnc3c2c1	Cc1cc(=NC(N)[N+](=O)[O-])c2nnc3[nH]ccnc3c2c1	139	140
Cc1cc(NC(N)[N+](=O)[O-])c2nnc3nccnc3c2c1	Cc1cc2c3nccnc3[nH]nc-2c(=NC(N)=[N+]([O-])O)c1	89	92
Cc1cc(NC(N)[N+](=O)[O-])c2nnc3nccnc3c2c1	Cc1cc(=NC(N)=[N+]([O-])O)c2nnc3[nH]ccnc3c2c1	109	111
CC(=O)Nc1cccc(O)n1	CC(=O)N=c1cccc(O)[nH]1	60	61
CC(=O)Nc1cccc(O)n1	C=C(O)N=c1cccc(O)[nH]1	169	171
CC(=O)Nc1cccc(O)n1	C=C(O)Nc1cccc(O)n1	94	97
CC(=O)Nc1cccc(O)n1	CC(=O)Nc1cccc(=O)[nH]1	15	15
N#CC(N)C(=O)OCCN	N#CC(=N)C(O)OCCN	79	83
N#CC(N)C(=O)OCCN	N#CC(N)=C(O)OCCN	58	62
CC(C)c1nc(C(=O)O)cs1	CC(C)=C1NC(C(=O)O)=CS1	82	76
C=CCCC(C)OC(C)=O	C=CCCC(C)OC(=C)O	113	116
CCNC(=O)OCOC(C)=O	CCN=C(O)OCOC(C)=O	82	84
CCNC(=O)OCOC(C)=O	C=C(O)OCOC(O)=NCC	173	182
CCNC(=O)OCOC(C)=O	C=C(O)OCOC(=O)NCC	110	113
Oc1nc2ccc(Br)cc2[nH]1	O=c1[nH]c2ccc(Br)cc2[nH]1	-46	-47
Oc1nc2ccc(Br)cc2[nH]1	Oc1nc2cc(Br)ccc2[nH]1	0	0